## Conformers (computed, gas phase, atoms numbered as in the SMILES, hydrogens last, from a machine-learned potential, ±0.4 kJ/mol)

### CCc1cccc(CO)c1S(C)(=O)=O

| conformer | shape | energy above the lowest (kJ/mol) |
| --- | --- | --- |
| 1 | C1-C2-C3-C4 83°; C6-C7-C8-O9 119°; C7-C8-O9-H25 93°; C7-C10-S11-C12 97°; hydrogen bond O9-H···O14 1.97 Å | 0.00 |
| 2 | C1-C2-C3-C4 83°; C6-C7-C8-O9 -98°; C7-C8-O9-H25 -77°; C7-C10-S11-C12 94°; hydrogen bond O9-H···O14 1.96 Å | 0.95 |
| 3 | C1-C2-C3-C4 -13°; C6-C7-C8-O9 121°; C7-C8-O9-H25 94°; C7-C10-S11-C12 95°; hydrogen bond O9-H···O13 1.97 Å | 6.59 |
| 4 | C1-C2-C3-C4 -97°; C6-C7-C8-O9 121°; C7-C8-O9-H25 95°; C7-C10-S11-C12 82°; hydrogen bond O9-H···O14 2.01 Å | 7.04 |
| 5 | C1-C2-C3-C4 -83°; C6-C7-C8-O9 -9°; C7-C8-O9-H25 174°; C7-C10-S11-C12 -95° | 11.54 |

### c1ccc(N[C@@H]2CCC[C@@H]3CC[C@@H]4CCCC[C@H]4[C@@H]32)cc1

| conformer | shape | energy above the lowest (kJ/mol) |
| --- | --- | --- |
| 1 | C3-C4-N5-C6 168°; C4-N5-C6-C7 -151°; N5 on C6 equatorial; C11 on C10 equatorial; C18 on C19 axial; C9 on C10 axial; C14 on C13 equatorial; C17 on C18 equatorial; C6 on C19 equatorial; C12 on C13 equatorial; C19 on C18 equatorial | 0.00 |
| 2 | C3-C4-N5-C6 -14°; C4-N5-C6-C7 -150°; N5 on C6 equatorial; C11 on C10 equatorial; C18 on C19 axial; C9 on C10 axial; C14 on C13 equatorial; C17 on C18 equatorial; C6 on C19 equatorial; C12 on C13 equatorial; C19 on C18 equatorial | 0.03 |
| 3 | C3-C4-N5-C6 -18°; C4-N5-C6-C7 -64°; N5 on C6 equatorial; C11 on C10 equatorial; C18 on C19 axial; C9 on C10 axial; C14 on C13 equatorial; C17 on C18 equatorial; C6 on C19 equatorial; C12 on C13 equatorial; C19 on C18 equatorial | 2.79 |
| 4 | C3-C4-N5-C6 87°; C4-N5-C6-C7 -77°; N5 on C6 equatorial; C11 on C10 equatorial; C18 on C19 axial; C9 on C10 axial; C14 on C13 equatorial; C17 on C18 equatorial; C6 on C19 equatorial; C12 on C13 equatorial; C19 on C18 equatorial | 13.84 |
| 5 | C3-C4-N5-C6 -162°; C4-N5-C6-C7 -92° | 14.56 |

### c1ccc(N[C@@H]2CCC[C@@H]3CC[C@H]4CCCC[C@H]4[C@@H]32)cc1

| conformer | shape | energy above the lowest (kJ/mol) |
| --- | --- | --- |
| 1 | C3-C4-N5-C6 22°; C4-N5-C6-C7 -173°; N5 on C6 equatorial; C11 on C10 equatorial; C18 on C19 axial; C9 on C10 axial; C14 on C13 axial; C17 on C18 equatorial; C6 on C19 equatorial; C12 on C13 equatorial; C19 on C18 axial | 0.00 |
| 2 | C3-C4-N5-C6 -13°; C4-N5-C6-C7 -150°; N5 on C6 equatorial; C11 on C10 equatorial; C18 on C19 axial; C9 on C10 axial; C14 on C13 axial; C17 on C18 equatorial; C6 on C19 equatorial; C12 on C13 equatorial; C19 on C18 axial | 1.16 |
| 3 | C3-C4-N5-C6 160°; C4-N5-C6-C7 -66°; N5 on C6 axial; C11 on C10 axial; C18 on C19 equatorial; C9 on C10 equatorial; C14 on C13 equatorial; C17 on C18 axial; C6 on C19 axial; C12 on C13 axial; C19 on C18 equatorial | 3.79 |
| 4 | C3-C4-N5-C6 160°; C4-N5-C6-C7 -124°; N5 on C6 axial; C11 on C10 axial; C18 on C19 equatorial; C9 on C10 equatorial; C14 on C13 equatorial; C17 on C18 axial; C6 on C19 axial; C12 on C13 axial; C19 on C18 equatorial | 5.22 |
| 5 | C3-C4-N5-C6 -28°; C4-N5-C6-C7 -121°; N5 on C6 axial; C11 on C10 axial; C18 on C19 equatorial; C9 on C10 equatorial; C14 on C13 equatorial; C17 on C18 axial; C6 on C19 axial; C12 on C13 axial; C19 on C18 equatorial | 5.24 |

### C=CCCN(C)/C=C/CO

| conformer | shape | energy above the lowest (kJ/mol) |
| --- | --- | --- |
| 1 | C1-C2-C3-C4 114°; C2-C3-C4-N5 176°; C3-C4-N5-C6 68°; C4-N5-C7-C8 152°; C7-C8-C9-O10 118° | 0.00 |
| 2 | C1-C2-C3-C4 115°; C2-C3-C4-N5 178°; C3-C4-N5-C6 -69°; C4-N5-C7-C8 -152°; C7-C8-C9-O10 111° | 0.15 |
| 3 | C1-C2-C3-C4 121°; C2-C3-C4-N5 -61°; C3-C4-N5-C6 -62°; C4-N5-C7-C8 -158°; C7-C8-C9-O10 -113° | 0.72 |
| 4 | C1-C2-C3-C4 123°; C2-C3-C4-N5 -66°; C3-C4-N5-C6 81°; C4-N5-C7-C8 158°; C7-C8-C9-O10 116° | 2.59 |
| 5 | C1-C2-C3-C4 108°; C2-C3-C4-N5 63°; C3-C4-N5-C6 -84°; C4-N5-C7-C8 -160°; C7-C8-C9-O10 110° | 4.08 |